## Tautomeric equilibria, calculated (isolated molecules, 298.15 K, ±0.4 to 0.8 kcal/mol)

| tautomer A | tautomer B | ΔH (A to B) (kcal/mol) | ΔG (A to B) (kcal/mol) | B at equilibrium (%) |
| --- | --- | --- | --- | --- |
| COc1[nH]ccc1C(O)(c1nnc[nH]1)C(F)F | COc1[nH]ccc1C(O)(c1ncn[nH]1)C(F)F | -5.5 | -5.1 | >99 |
| COc1[nH]ccc1C(O)(c1nc[nH]n1)C(F)F | COc1[nH]ccc1C(O)(c1ncn[nH]1)C(F)F | -4.6 | -3.9 | >99 |
| C[Si](C)(COCC(F)(F)F)C1CCSC(=C(N)O)C1 | C[Si](C)(COCC(F)(F)F)C1CCSC(C(N)=O)C1 | -20.5 | -21.2 | >99 |
| C[Si](C)(COCC(F)(F)F)C1CCSC(C(=N)O)C1 | C[Si](C)(COCC(F)(F)F)C1CCSC(C(N)=O)C1 | -14.7 | -14.8 | >99 |
| CNCc1ncn[nH]1 | CNCc1nc[nH]n1 | 1.7 | 1.5 | 8 |
| CNCc1nnc[nH]1 | CNCc1nc[nH]n1 | -3.9 | -4.0 | >99 |
| COC(O)=CCCC(N)=O | COC(=O)CCCC(N)=O | -23.0 | -22.8 | >99 |
| COC(=O)CCC=C(N)O | COC(=O)CCCC(N)=O | -20.4 | -20.6 | >99 |
| COC(O)=CCCC(=N)O | COC(=O)CCCC(N)=O | -36.3 | -36.7 | >99 |
| COC(=O)CCCC(=N)O | COC(=O)CCCC(N)=O | -12.7 | -13.3 | >99 |
| C=C(O)Oc1cc(OC(C)=O)c(N(C)C)o1 | CC(=O)Oc1cc(OC(C)=O)c(N(C)C)o1 | -27.6 | -28.2 | >99 |
| C=C(O)Oc1cc(OC(=C)O)c(N(C)C)o1 | CC(=O)Oc1cc(OC(C)=O)c(N(C)C)o1 | -50.5 | -51.9 | >99 |
| C=C(O)Oc1cc(OC(C)=O)oc1N(C)C | CC(=O)Oc1cc(OC(C)=O)c(N(C)C)o1 | -24.1 | -25.3 | >99 |
| OC(=C1CCC2CCCCC2CC1)c1nccnn1 | O=C(c1nccnn1)C1CCC2CCCCC2CC1 | -1.2 | -1.6 | 94 |